Star of single atoms of C, C21, computed:

Start (Å):
C (-0.02, 4.53, -0.04); C (-0.35, 3.12, -0.03); C (-0.74, 1.89, -0.12); C (-1.18, 0.77, -0.05); C (-1.64, -0.47, -0.07); C (-1.84, -1.52, 0.03); C (-2.42, -2.71, -0.01); C (-1.18, -2.49, -0.04); C (-0.13, -1.74, 0.01); C (0.80, -1.00, -0.06); C (1.74, -0.30, 0.01); C (2.81, 0.42, -0.07); C (3.87, 1.21, 0.04); C (1.70, 1.34, -0.00); C (0.66, 1.49, 0.04); C (-1.85, 1.38, 0.06); C (-3.21, 1.41, -0.02); C (-2.82, 0.50, -0.05); C (1.04, -2.40, 0.07); C (2.20, -3.21, 0.01); C (2.00, -1.67, 0.02)

Relaxed: C21
Energy released: 5818 kJ/mol, ±2%

Relaxed positions (Å):
C (-1.46, 4.94, -0.36); C (-0.92, 3.86, 0.02); C (-0.29, 2.61, -0.00); C (-0.86, -0.02, -0.02); C (-2.16, -0.60, -0.05); C (-2.28, -1.99, -0.05); C (-2.53, -3.41, -0.06); C (-1.21, -2.81, -0.02); C (0.10, -2.32, 0.02); C (0.32, -0.89, 0.01); C (1.75, -0.66, 0.04); C (2.56, 0.51, 0.04); C (3.54, 1.36, 0.06); C (2.23, 2.00, 0.03); C (1.09, 2.49, 0.01); C (-1.11, 1.47, -0.03); C (-2.54, 1.60, -0.06); C (-3.14, 0.49, -0.07); C (1.31, -3.00, 0.05); C (2.63, -3.21, 0.09); C (2.40, -1.87, 0.07)